Conformers, calculated (gas phase, atoms numbered as in the SMILES, hydrogens last, machine-learned potential, ±0.1 kcal/mol):

COC(=O)N(C(C)=O)c1nnc(F)c(C(C)=O)c1CN:

conformer: shape | energy above the lowest (kcal/mol)
- 1: C1-O2-C3-O4 4°; O2-C3-N5-C6 -171°; C3-N5-C6-C7 -3°; C3-N5-C9-N10 71°; C12-C14-C15-C16 64° | 0.00
- 2: C1-O2-C3-O4 3°; O2-C3-N5-C6 -174°; C3-N5-C6-C7 0°; C3-N5-C9-N10 78°; C12-C14-C15-C16 -37°; hydrogen bond N20-H···O8 2.23 Å; hydrogen bond N20-H···O17 2.27 Å | 0.96
- 3: C1-O2-C3-O4 4°; O2-C3-N5-C6 -170°; C3-N5-C6-C7 0°; C3-N5-C9-N10 73°; C12-C14-C15-C16 41° | 2.08
- 4: C1-O2-C3-O4 0°; O2-C3-N5-C6 12°; C3-N5-C6-C7 -5°; C3-N5-C9-N10 74°; C12-C14-C15-C16 62° | 2.97

COC(=O)N(C(N)=O)[C@@]1(CCO)SC[C@@]2(C)CCN[C@@H]21:

- 1: C1-O2-C3-O4 11°; O2-C3-N5-C6 -154°; C3-N5-C6-N7 -28°; N5-C6-N7-H24 12°; C3-N5-C9-C10 -77°; hydrogen bond N7-H···O4 1.85 Å; hydrogen bond N19-H···O8 2.02 Å | 0.00
- 2: C1-O2-C3-O4 -8°; O2-C3-N5-C6 -24°; C3-N5-C6-N7 120°; N5-C6-N7-H24 174°; C3-N5-C9-C10 115°; hydrogen bond O12-H···N19 1.84 Å; hydrogen bond N19-H···O4 2.04 Å | 1.21
- 3: C1-O2-C3-O4 0°; O2-C3-N5-C6 156°; C3-N5-C6-N7 42°; N5-C6-N7-H24 -169°; C3-N5-C9-C10 78°; hydrogen bond N7-H···O4 1.91 Å; hydrogen bond O12-H···O8 1.87 Å | 2.42
- 4: C1-O2-C3-O4 -14°; O2-C3-N5-C6 139°; C3-N5-C6-N7 31°; N5-C6-N7-H24 -170°; C3-N5-C9-C10 81°; hydrogen bond N7-H···O4 1.90 Å; hydrogen bond O12-H···O8 1.92 Å | 3.68
- 5: C1-O2-C3-O4 -14°; O2-C3-N5-C6 127°; C3-N5-C6-N7 37°; N5-C6-N7-H24 -169°; C3-N5-C9-C10 -147°; hydrogen bond N7-H···O4 1.95 Å | 4.70

COC(=O)N(C)[C@@]1([C@@H](C)n2c(N)nnc2C(N)=O)CCCNC1:

- 1: C1-O2-C3-O4 1°; O2-C3-N5-C6 4°; C3-N5-C7-C8 -100°; N5-C7-C8-C9 -57°; C7-C8-N10-C11 -82°; N5 on C7 axial; C8 on C7 equatorial | 0.00
- 2: C1-O2-C3-O4 -4°; O2-C3-N5-C6 -177°; C3-N5-C7-C8 -86°; N5-C7-C8-C9 -57°; C7-C8-N10-C11 -83°; N5 on C7 axial; C8 on C7 equatorial | 1.16
- 3: C1-O2-C3-O4 -5°; O2-C3-N5-C6 -11°; C3-N5-C7-C8 97°; N5-C7-C8-C9 -158°; C7-C8-N10-C11 -78°; hydrogen bond N12-H···O4 1.93 Å | 3.01
- 4: C1-O2-C3-O4 -5°; O2-C3-N5-C6 -8°; C3-N5-C7-C8 92°; N5-C7-C8-C9 170°; C7-C8-N10-C11 97°; N5 on C7 axial; C8 on C7 equatorial | 3.48
- 5: C1-O2-C3-O4 3°; O2-C3-N5-C6 17°; C3-N5-C7-C8 -71°; N5-C7-C8-C9 -151°; C7-C8-N10-C11 110°; hydrogen bond N12-H···O4 1.91 Å | 3.65

COC(=O)N(C)[C@@]1([C@H](C)n2c(N)nnc2C(N)=O)CCCNC1:

- 1: C1-O2-C3-O4 10°; O2-C3-N5-C6 15°; C3-N5-C7-C8 -82°; N5-C7-C8-C9 68°; C7-C8-N10-C11 -101°; N5 on C7 equatorial; C8 on C7 axial; hydrogen bond N12-H···N22 2.00 Å | 0.00
- 2: C1-O2-C3-O4 0°; O2-C3-N5-C6 3°; C3-N5-C7-C8 -94°; N5-C7-C8-C9 68°; C7-C8-N10-C11 83°; N5 on C7 axial; C8 on C7 equatorial | 0.20
- 3: C1-O2-C3-O4 -2°; O2-C3-N5-C6 -15°; C3-N5-C7-C8 87°; N5-C7-C8-C9 -86°; C7-C8-N10-C11 76°; hydrogen bond N12-H···N22 1.93 Å | 3.60
- 4: C1-O2-C3-O4 2°; O2-C3-N5-C6 180°; C3-N5-C7-C8 85°; N5-C7-C8-C9 62°; C7-C8-N10-C11 83°; hydrogen bond N22-H···O18 2.27 Å | 4.85
- 5: C1-O2-C3-O4 -1°; O2-C3-N5-C6 -11°; C3-N5-C7-C8 82°; N5-C7-C8-C9 24°; C7-C8-N10-C11 96°; hydrogen bond N12-H···O4 1.84 Å; hydrogen bond N22-H···O18 2.09 Å | 6.04

COC(=O)N(C)/C=C/c1nnc[nH]1:

- 1: C1-O2-C3-O4 0°; O2-C3-N5-C6 0°; C3-N5-C7-C8 -180°; C7-C8-C9-N10 180° | 0.00
- 2: C1-O2-C3-O4 0°; O2-C3-N5-C6 -180°; C3-N5-C7-C8 -180°; C7-C8-C9-N10 0° | 0.36
- 3: C1-O2-C3-O4 0°; O2-C3-N5-C6 180°; C3-N5-C7-C8 179°; C7-C8-C9-N10 176° | 0.44
- 4: C1-O2-C3-O4 0°; O2-C3-N5-C6 0°; C3-N5-C7-C8 180°; C7-C8-C9-N10 0° | 1.58

COC(=O)N(C)/C=C\c1nnc[nH]1:

- 1: C1-O2-C3-O4 1°; O2-C3-N5-C6 -4°; C3-N5-C7-C8 -165°; C7-C8-C9-N10 33° | 0.00
- 2: C1-O2-C3-O4 1°; O2-C3-N5-C6 -179°; C3-N5-C7-C8 -166°; C7-C8-C9-N10 35° | 0.27